Effects of one substituent, computed (gas phase, 298.15 K, from a machine-learned potential, ±1.9 kJ/mol)

Bond dissociation enthalpy

| substituent | molecule | product | bond dissociation enthalpy (kJ/mol) |
| --- | --- | --- | --- |
| cyano | N#CCC(N)C(=O)O | N#CCC(N)[C]=O + [OH] | 457 |
| chloro | NC(CCl)C(=O)O | NC([C]=O)CCl + [OH] | 461 |
| tert-butyl | CC(C)(C)CC(N)C(=O)O | CC(C)(C)CC(N)[C]=O + [OH] | 452 |
| H | CC(N)C(=O)O | CC(N)[C]=O + [OH] | 454 |
| 4-chlorophenyl | NC(Cc1ccc(Cl)cc1)C(=O)O | NC([C]=O)Cc1ccc(Cl)cc1 + [OH] | 456 |
| fluoro | NC(CF)C(=O)O | NC([C]=O)CF + [OH] | 455 |
| methoxy | COCC(N)C(=O)O | COCC(N)[C]=O + [OH] | 456 |

| substituent | molecule | product | bond dissociation enthalpy (kJ/mol) |
| --- | --- | --- | --- |
| formyl | O=CCCCCF | [CH2]C=O + [CH2]CCF | 348 |
| H | CCCCF | [CH3] + [CH2]CCF | 375 |
| trifluoromethyl | FCCCCC(F)(F)F | [CH2]CCF + [CH2]C(F)(F)F | 389 |
| carboxy | O=C(O)CCCCF | [CH2]C(=O)O + [CH2]CCF | 362 |
| nitro | O=[N+]([O-])CCCCF | [CH2][N+](=O)[O-] + [CH2]CCF | 381 |
| vinyl | C=CCCCCF | [CH2]C=C + [CH2]CCF | 312 |
| ethyl | CCCCCCF | [CH2]CC + [CH2]CCF | 373 |
| methylsulfonyl | CS(=O)(=O)CCCCF | [CH2]S(C)(=O)=O + [CH2]CCF | 390 |

Deprotonation enthalpy

| substituent | molecule | product | deprotonation enthalpy (kJ/mol) |
| --- | --- | --- | --- |
| H | N#CCCCC(=O)O | N#CCC[CH-]C(=O)O | 1495 |
| methylsulfonyl | CS(=O)(=O)C(CCC#N)C(=O)O | CS(=O)(=O)[C-](CCC#N)C(=O)O | 1381 |
| cyano | N#CCCC(C#N)C(=O)O | N#CCC[C-](C#N)C(=O)O | 1367 |
| chloro | N#CCCC(Cl)C(=O)O | N#CCC[C-](Cl)C(=O)O | 1456 |
| 2-hydroxyethyl | N#CCCC(CCO)C(=O)O | N#CCC[C-](CCO)C(=O)O | 1458 |
| 2-oxopropyl | CC(=O)CC(CCC#N)C(=O)O | CC(=O)C[C-](CCC#N)C(=O)O | 1454 |
| carboxy | N#CCCC(C(=O)O)C(=O)O | N#CCC[C-](C(=O)O)C(=O)O | 1344 |